Conformers (calculated, isolated molecules, atoms numbered as in the SMILES, hydrogens last, ±0.1 kcal/mol)

**CS(=O)(=O)[C@H]1O[C@H]1c1ccc([N+](=O)[O-])cc1**

conformer,shape,energy above the lowest (kcal/mol)
1,C1-S2-C5-O6 72°; O6-C7-C8-C9 -14°; C10-C11-N12-O13 -180°,0.00
2,C1-S2-C5-O6 -23°; O6-C7-C8-C9 -38°; C10-C11-N12-O13 -179°,0.58
3,C1-S2-C5-O6 -131°; O6-C7-C8-C9 -177°; C10-C11-N12-O13 -2°,0.92

**C[S@](=O)[C@H]1O[C@H]1C#N**

conformer,shape,energy above the lowest (kcal/mol)
1,C1-S2-C4-O5 -152°,0.00
2,C1-S2-C4-O5 67°,1.49
3,C1-S2-C4-O5 -8°,2.52

**C[S@](=O)[C@H]1O[C@@H]1C#N**

conformer,shape,energy above the lowest (kcal/mol)
1,C1-S2-C4-O5 59°,0.00
2,C1-S2-C4-O5 -161°,2.98

**C[S@](=O)[C@@H]1O[C@@H]1C#N**

conformer,shape,energy above the lowest (kcal/mol)
1,C1-S2-C4-O5 -70°,0.00
2,C1-S2-C4-O5 152°,2.77

**C[S@](=O)[C@H]1O[C@H]1C(=O)O**

conformer,shape,energy above the lowest (kcal/mol)
1,C1-S2-C4-O5 73°; O5-C6-C7-O8 -149°; C6-C7-O9-H15 18°; hydrogen bond O9-H···O3 1.70 Å,0.00
2,C1-S2-C4-O5 -153°; O5-C6-C7-O8 175°; C6-C7-O9-H15 2°; hydrogen bond O9-H···O5 2.09 Å,1.30
3,C1-S2-C4-O5 14°; O5-C6-C7-O8 -1°; C6-C7-O9-H15 -177°,2.06
4,C1-S2-C4-O5 -156°; O5-C6-C7-O8 166°; C6-C7-O9-H15 179°,2.12
5,C1-S2-C4-O5 61°; O5-C6-C7-O8 160°; C6-C7-O9-H15 179°,2.22

**C[S@](=O)[C@@H]1O[C@H]1C(=O)O**

conformer,shape,energy above the lowest (kcal/mol)
1,C1-S2-C4-O5 -74°; O5-C6-C7-O8 28°; C6-C7-O9-H15 -178°,0.00
2,C1-S2-C4-O5 164°; O5-C6-C7-O8 -179°; C6-C7-O9-H15 -5°; hydrogen bond O9-H···O5 2.04 Å,0.08
3,C1-S2-C4-O5 -72°; O5-C6-C7-O8 -151°; C6-C7-O9-H15 179°,0.20